Bond strengths (computed, gas phase, 298.15 K, machine-learned potential, ±0.6 kcal/mol)

**COC(=O)C(COC(C)=O)(OC)OC**

{"bond": "C-O", "radicals_formed": "methyl radical ([CH3]) + COC(COC(C)=O)(OC)C([O])=O", "bond_dissociation_enthalpy_kcal_per_mol": 87.5}
{"bond": "C-O", "radicals_formed": "methoxy radical (C[O]) + COC([C]=O)(COC(C)=O)OC", "bond_dissociation_enthalpy_kcal_per_mol": 100.8}
{"bond": "C-C", "radicals_formed": "CO[C]=O + CO[C](COC(C)=O)OC", "bond_dissociation_enthalpy_kcal_per_mol": 84.6}
{"bond": "C-C", "radicals_formed": "CO[C](OC)C(=O)OC + [CH2]OC(C)=O", "bond_dissociation_enthalpy_kcal_per_mol": 78.2}
{"bond": "C-O", "radicals_formed": "[CH2]C(OC)(OC)C(=O)OC + CC([O])=O", "bond_dissociation_enthalpy_kcal_per_mol": 89.1}
{"bond": "C-O", "radicals_formed": "COC(=O)C(C[O])(OC)OC + acetyl radical (C[C]=O)", "bond_dissociation_enthalpy_kcal_per_mol": 100.5}
{"bond": "C-C", "radicals_formed": "COC(=O)C(CO[C]=O)(OC)OC + methyl radical ([CH3])", "bond_dissociation_enthalpy_kcal_per_mol": 95.8}
{"bond": "C-O", "radicals_formed": "CO[C](COC(C)=O)C(=O)OC + methoxy radical (C[O])", "bond_dissociation_enthalpy_kcal_per_mol": 78.7}
{"bond": "C-O", "radicals_formed": "COC(=O)C([O])(COC(C)=O)OC + methyl radical ([CH3])", "bond_dissociation_enthalpy_kcal_per_mol": 84.2}
{"bond": "C-H", "radicals_formed": "[CH2]OC(=O)C(COC(C)=O)(OC)OC + hydrogen atom ([H])", "bond_dissociation_enthalpy_kcal_per_mol": 100.2}
{"bond": "C-H", "radicals_formed": "COC(=O)C([CH]OC(C)=O)(OC)OC + hydrogen atom ([H])", "bond_dissociation_enthalpy_kcal_per_mol": 100.1}
{"bond": "C-H", "radicals_formed": "[CH2]C(=O)OCC(OC)(OC)C(=O)OC + hydrogen atom ([H])", "bond_dissociation_enthalpy_kcal_per_mol": 98.9}
{"bond": "C-H", "radicals_formed": "[CH2]OC(COC(C)=O)(OC)C(=O)OC + hydrogen atom ([H])", "bond_dissociation_enthalpy_kcal_per_mol": 97.5}

**COC(=O)C(CSC)(OC)OC**

{"bond": "C-O", "radicals_formed": "methyl radical ([CH3]) + COC(CSC)(OC)C([O])=O", "bond_dissociation_enthalpy_kcal_per_mol": 88.5}
{"bond": "C-O", "radicals_formed": "methoxy radical (C[O]) + COC([C]=O)(CSC)OC", "bond_dissociation_enthalpy_kcal_per_mol": 100.1}
{"bond": "C-C", "radicals_formed": "CO[C]=O + CO[C](CSC)OC", "bond_dissociation_enthalpy_kcal_per_mol": 84.0}
{"bond": "C-C", "radicals_formed": "CO[C](OC)C(=O)OC + [CH2]SC", "bond_dissociation_enthalpy_kcal_per_mol": 71.8}
{"bond": "C-S", "radicals_formed": "[CH2]C(OC)(OC)C(=O)OC + C[S]", "bond_dissociation_enthalpy_kcal_per_mol": 74.2}
{"bond": "C-S", "radicals_formed": "COC(=O)C(C[S])(OC)OC + methyl radical ([CH3])", "bond_dissociation_enthalpy_kcal_per_mol": 74.8}
{"bond": "C-O", "radicals_formed": "CO[C](CSC)C(=O)OC + methoxy radical (C[O])", "bond_dissociation_enthalpy_kcal_per_mol": 77.0}
{"bond": "C-O", "radicals_formed": "COC(=O)C([O])(CSC)OC + methyl radical ([CH3])", "bond_dissociation_enthalpy_kcal_per_mol": 83.3}
{"bond": "C-H", "radicals_formed": "[CH2]OC(=O)C(CSC)(OC)OC + hydrogen atom ([H])", "bond_dissociation_enthalpy_kcal_per_mol": 99.9}
{"bond": "C-H", "radicals_formed": "COC(=O)C([CH]SC)(OC)OC + hydrogen atom ([H])", "bond_dissociation_enthalpy_kcal_per_mol": 92.9}
{"bond": "C-H", "radicals_formed": "[CH2]SCC(OC)(OC)C(=O)OC + hydrogen atom ([H])", "bond_dissociation_enthalpy_kcal_per_mol": 95.0}
{"bond": "C-H", "radicals_formed": "[CH2]OC(CSC)(OC)C(=O)OC + hydrogen atom ([H])", "bond_dissociation_enthalpy_kcal_per_mol": 97.8}

**COC(=O)CC(OC)(OC)C(=O)O**

{"bond": "C-O", "radicals_formed": "methyl radical ([CH3]) + COC(CC([O])=O)(OC)C(=O)O", "bond_dissociation_enthalpy_kcal_per_mol": 88.9}
{"bond": "C-O", "radicals_formed": "methoxy radical (C[O]) + COC(C[C]=O)(OC)C(=O)O", "bond_dissociation_enthalpy_kcal_per_mol": 101.2}
{"bond": "C-C", "radicals_formed": "CO[C]=O + [CH2]C(OC)(OC)C(=O)O", "bond_dissociation_enthalpy_kcal_per_mol": 94.3}
{"bond": "C-C", "radicals_formed": "[CH2]C(=O)OC + CO[C](OC)C(=O)O", "bond_dissociation_enthalpy_kcal_per_mol": 75.7}
{"bond": "C-O", "radicals_formed": "CO[C](CC(=O)OC)C(=O)O + methoxy radical (C[O])", "bond_dissociation_enthalpy_kcal_per_mol": 78.6}
{"bond": "C-O", "radicals_formed": "COC(=O)CC([O])(OC)C(=O)O + methyl radical ([CH3])", "bond_dissociation_enthalpy_kcal_per_mol": 83.8}
{"bond": "C-C", "radicals_formed": "CO[C](CC(=O)OC)OC + O=[C]O", "bond_dissociation_enthalpy_kcal_per_mol": 85.9}
{"bond": "C-O", "radicals_formed": "COC(=O)CC([C]=O)(OC)OC + hydroxyl radical ([OH])", "bond_dissociation_enthalpy_kcal_per_mol": 110.4}
{"bond": "C-H", "radicals_formed": "[CH2]OC(=O)CC(OC)(OC)C(=O)O + hydrogen atom ([H])", "bond_dissociation_enthalpy_kcal_per_mol": 99.7}
{"bond": "C-H", "radicals_formed": "COC(=O)[CH]C(OC)(OC)C(=O)O + hydrogen atom ([H])", "bond_dissociation_enthalpy_kcal_per_mol": 97.9}
{"bond": "C-H", "radicals_formed": "[CH2]OC(CC(=O)OC)(OC)C(=O)O + hydrogen atom ([H])", "bond_dissociation_enthalpy_kcal_per_mol": 99.3}
{"bond": "O-H", "radicals_formed": "COC(=O)CC(OC)(OC)C([O])=O + hydrogen atom ([H])", "bond_dissociation_enthalpy_kcal_per_mol": 110.5}